Calculated reaction thermochemistry (isolated molecules, 298.15 K, machine-learned potential, ±0.03 eV):

| reaction | ΔH (eV) |
| --- | --- |
| O=Cc1cc(CO)nc(C(=O)O)n1 → O=Cc1cc(CO)ncn1 + O=C=O (carbon dioxide) | -0.411 |
| O=Cc1cc(CO)nc(C(=O)O)n1 + CO (methanol) → COC(=O)c1nc(C=O)cc(CO)n1 + O (water) | -0.183 |
| COC(=O)CSCC=O + CN (methylamine) → CN=CCSCC(=O)OC + O (water) | -0.238 |
| COC(=O)CSCC=O + C (methane) → CCSCC=O + COC=O (methyl formate) | 0.319 |
| c1nnc2nc[nH]c2n1 + ClCl (chlorine) → Clc1nc2nncnc2[nH]1 + Cl (hydrogen chloride) | -1.186 |
| c1nnc2nc[nH]c2n1 + O[N+](=O)[O-] (nitric acid) → O=[N+]([O-])c1nnc2nc[nH]c2n1 + O (water) | -0.931 |
| CN(CS)C(=O)CS(C)(=O)=O + C (methane) → CC(=O)N(C)CS + CS(C)(=O)=O (dimethyl sulfone) | 0.071 |
| CN(CS)C(=O)CS(C)(=O)=O + ClCl (chlorine) → CN(CS)C(=O)C(Cl)S(C)(=O)=O + Cl (hydrogen chloride) | -0.893 |
| CP(C)C(C=O)C=Cc1ccco1 + Cl (hydrogen chloride) → CP(C)C(C=O)CC(Cl)c1ccco1 | -0.394 |
| CP(C)C(C=O)C=Cc1ccco1 + [H][H] (hydrogen) → CP(C)C(C=Cc1ccco1)CO | -0.725 |
| C=Cc1cc(N)ccc1C(C)(C)C + Cl (hydrogen chloride) → CC(C)(C)c1ccc(N)cc1CCCl | -0.572 |
| C=Cc1cc(N)ccc1C(C)(C)C + C=CC=C (1,3-butadiene) → CC(C)(C)c1ccc(N)cc1C1CC=CCC1 | -1.611 |